Enthalpies of isomers, calculated (isolated molecules, 298.15 K)

C9H14 (±0.4 kcal/mol)

isomer: relative enthalpy (kcal/mol)
C=CCCC(C=C)C=C: 16.3
C#C[C@@H]1CCCC[C@H]1C: 4.2
C=C[C@@H]1CCC[C@H]1C=C: 0.0

C12H10O3 (±0.7 kcal/mol)

C#Cc1cc(OC(C)=O)cc(C(C)=O)c1: 25.8
CC(=O)c1cc(-c2ccccc2)c(O)o1: 4.7
COC(=O)c1ccc(-c2ccccc2)o1: 1.0
COC(=O)c1ccc(-c2ccco2)cc1: 0.0

C7H10BrN3O (±0.5 kcal/mol)

CNCCOc1cnncc1Br: 42.4
COc1nc(Br)cc(N(C)C)n1: 0.0

C14H19NO (±0.3 kcal/mol)

COc1ccc(CN(C)/C=C\C2CC2)cc1: 2.7
COc1ccc(CN(C)/C=C/C2CC2)cc1: 0.0

C9H14 (±0.4 kcal/mol)

C1CC1[C@@H]1C[C@H]1C1CC1: 15.6
C#CC[C@@H]1C[C@H]1C(C)C: 10.8
C=C[C@@H]1C[C@@H]1C1CCC1: 6.4
C[C@@H]1C[C@H]1/C=C/C1CC1: 6.2
C=C[C@@H]1C[C@@H]1/C=C/CC: 0.0

C11H10N2 (±0.2 kcal/mol)

N#C/C=C/[C@@H]1C[C@@H]1c1ccncc1: 1.3
N#C/C=C\[C@@H]1C[C@H]1c1ccncc1: 0.7
N#C/C=C\[C@@H]1C[C@@H]1c1ccncc1: 0.4
N#C/C=C/[C@@H]1C[C@H]1c1ccncc1: 0.0

C13H11NO (±0.2 kcal/mol)

CC#CCO/C=C/c1ccc(C#N)cc1: 0.1
CC#CCO/C=C\c1ccc(C#N)cc1: 0.0

C13H14ClNO2 (±0.3 kcal/mol)

O=[N+]([O-])c1ccc([C@@H]2CCC=C[C@@H]2CCl)cc1: 2.2
O=[N+]([O-])c1ccc([C@@H]2CCC=C[C@H]2CCl)cc1: 0.0